Enthalpies of homolysis (computed, gas phase, 298.15 K, machine-learned potential, ±0.5 kcal/mol)

CCC(N)CO

bond: radicals formed, enthalpy of homolysis (kcal/mol)
C-C: [CH3] + [CH2]C(N)CO, 89.6
C-C: [CH2]C + N[CH]CO, 83.6
C-N: CC[CH]CO + [NH2], 88.9
C-C: CC[CH]N + [CH2]O, 82.5
C-O: [CH2]C(N)CC + [OH], 96.9
C-H: [CH2]CC(N)CO + [H], 102.1
C-H: C[CH]C(N)CO + [H], 99.1
C-H: CC[C](N)CO + [H], 92.1
N-H: CCC([NH])CO + [H], 101.3
C-H: CCC(N)[CH]O + [H], 93.6
O-H: CCC(N)C[O] + [H], 106.7

CCC(N)COC

C-C: [CH3] + [CH2]C(N)COC, 89.8
C-C: [CH2]C + COC[CH]N, 82.3
C-N: CC[CH]COC + [NH2], 88.0
C-C: CC[CH]N + [CH2]OC, 81.2
C-O: [CH2]C(N)CC + C[O], 87.2
C-O: CCC(N)C[O] + [CH3], 84.1
C-H: [CH2]CC(N)COC + [H], 101.3
C-H: C[CH]C(N)COC + [H], 99.1
C-H: CC[C](N)COC + [H], 91.7
N-H: CCC([NH])COC + [H], 100.6
C-H: CCC(N)[CH]OC + [H], 96.1
C-H: [CH2]OCC(N)CC + [H], 96.7

CCC(N)CS(C)(=O)=O

C-C: [CH3] + [CH2]C(N)CS(C)(=O)=O, 91.0
C-C: [CH2]C + CS(=O)(=O)C[CH]N, 78.7
C-N: CC[CH]CS(C)(=O)=O + [NH2], 85.1
C-C: CC[CH]N + [CH2]S(C)(=O)=O, 87.3
C-S: [CH2]C(N)CC + C[S](=O)=O, 73.5
C-S: CCC(N)C[S](=O)=O + [CH3], 72.0
C-H: [CH2]CC(N)CS(C)(=O)=O + [H], 100.9
C-H: C[CH]C(N)CS(C)(=O)=O + [H], 99.8
C-H: CC[C](N)CS(C)(=O)=O + [H], 88.5
N-H: CCC([NH])CS(C)(=O)=O + [H], 100.8
C-H: CCC(N)[CH]S(C)(=O)=O + [H], 100.3
C-H: [CH2]S(=O)(=O)CC(N)CC + [H], 104.5

CCC(N)Cc1ccc(C(F)(F)F)cc1

C-C: [CH3] + [CH2]C(N)Cc1ccc(C(F)(F)F)cc1, 89.9
C-C: [CH2]C + N[CH]Cc1ccc(C(F)(F)F)cc1, 82.5
C-N: CC[CH]Cc1ccc(C(F)(F)F)cc1 + [NH2], 87.4
C-C: CC[CH]N + [CH2]c1ccc(C(F)(F)F)cc1, 72.4
C-C: [CH2]C(N)CC + FC(F)(F)c1cc[c]cc1, 105.0
C-C: CCC(N)Cc1cc[c]cc1 + F[C](F)F, 111.0
C-F: CCC(N)Cc1ccc([C](F)F)cc1 + [F], 119.6
C-H: [CH2]CC(N)Cc1ccc(C(F)(F)F)cc1 + [H], 100.9
C-H: C[CH]C(N)Cc1ccc(C(F)(F)F)cc1 + [H], 98.9
C-H: CC[C](N)Cc1ccc(C(F)(F)F)cc1 + [H], 91.5
N-H: CCC([NH])Cc1ccc(C(F)(F)F)cc1 + [H], 100.9
C-H: CCC(N)[CH]c1ccc(C(F)(F)F)cc1 + [H], 90.3
C-H: CCC(N)Cc1[c]cc(C(F)(F)F)cc1 + [H], 113.1
C-H: CCC(N)Cc1c[c]c(C(F)(F)F)cc1 + [H], 114.0